Calculated positions (Å) and forces (eV/Å, ±0.009), distorted molecules. Atoms in the order of the SMILES, hydrogens last

**O=C(O)C/N=C\C=C\c1ccncc1**

Energy above the relaxed shape: 1.73 eV

24
positions, forces
O 0.28 -3.51 -4.15 -0.56 -0.55 -1.81
C 0.58 -3.60 -3.02 1.93 0.94 3.63
O 1.25 -4.63 -2.42 -0.48 0.71 0.57
C 0.35 -2.40 -2.02 -1.13 -2.71 0.48
N 0.92 -2.77 -0.67 -1.59 1.79 -0.62
C 0.79 -1.83 0.23 2.06 -4.66 0.76
C 0.22 -0.59 0.20 -1.68 5.42 -1.53
C 0.26 0.31 1.25 -0.65 -1.92 0.06
C -0.36 1.66 1.31 2.37 -3.19 -2.93
C -0.33 2.33 2.45 -0.94 1.71 5.48
C -0.88 3.59 2.61 0.12 0.72 -2.22
N -1.31 4.23 1.45 -0.17 1.43 4.67
C -1.21 3.62 0.34 -0.52 0.44 -4.12
C -0.68 2.34 0.18 -1.26 -0.97 -4.06
H 1.40 -4.36 -1.44 -0.44 -0.19 -1.90
H 0.87 -1.54 -2.32 0.41 1.12 -1.03
H -0.78 -2.28 -2.09 1.27 0.29 0.61
H 1.22 -2.17 1.18 -0.08 0.41 0.00
H -0.16 -0.18 -0.80 0.34 -0.89 1.48
H 0.65 -0.13 2.18 -0.16 0.67 -0.41
H -0.09 1.88 3.41 0.45 -0.47 -0.27
H -0.89 4.08 3.59 -0.23 -0.15 -1.00
H -1.60 4.24 -0.56 0.84 -1.43 1.40
H -0.67 1.81 -0.90 0.09 1.48 2.76

**C=CC[C@@H]1C(=O)OC[C@H]1CN**

Energy above the relaxed shape: 1.34 eV

24
positions, forces
C -3.06 0.55 0.04 -1.25 2.38 -1.91
C -2.24 0.06 -0.85 1.00 0.34 -2.44
C -1.42 -1.14 -0.60 2.44 -1.15 0.99
C 0.15 -0.95 -0.70 -0.28 2.23 0.52
C 0.94 -2.19 -0.53 -0.38 -4.22 -0.15
O 0.63 -3.35 -0.95 1.48 4.38 1.59
O 2.04 -1.93 0.27 -0.12 -1.41 -1.57
C 2.20 -0.55 0.59 -3.71 -2.62 4.00
C 0.78 -0.02 0.43 -0.98 -0.45 0.55
C 0.86 1.44 0.14 -3.36 1.91 -1.70
N 1.52 2.20 1.15 2.29 0.58 -1.85
H -3.16 0.11 0.96 -0.34 -0.98 2.24
H -3.70 1.42 -0.22 0.58 -0.70 0.43
H -2.10 0.54 -1.87 -0.34 -0.60 1.45
H -1.56 -1.97 -1.27 -0.68 -0.21 -0.60
H -1.61 -1.56 0.41 -0.04 0.35 -0.43
H 0.45 -0.52 -1.67 -0.34 -0.13 0.10
H 2.54 -0.56 1.65 -0.07 0.40 -1.01
H 2.81 -0.04 -0.02 2.71 1.52 -2.47
H 0.10 -0.21 1.34 1.26 0.33 -0.93
H 1.34 1.67 -0.82 0.20 -0.49 -0.05
H -0.25 1.83 -0.05 1.89 -0.69 0.30
H 1.63 3.19 0.90 0.05 -0.75 -0.28
H 0.93 2.24 1.89 -2.01 -0.01 3.22

**CC1CC1**

Energy above the relaxed shape: 0.26 eV

12
positions, forces
C 0.72 -0.09 1.27 -0.21 -0.12 -0.03
C -0.13 0.50 0.19 -0.72 -0.03 -0.61
C -1.14 -0.35 -0.61 5.62 -2.55 1.83
C 0.17 0.19 -1.25 -0.95 0.15 0.25
H 1.03 -1.11 1.00 0.01 -0.01 0.00
H 0.18 -0.15 2.22 0.01 -0.01 0.02
H 1.63 0.50 1.43 -0.02 0.01 -0.04
H -0.49 1.50 0.38 0.13 0.07 0.00
H -2.02 0.01 -0.89 -3.34 1.45 -1.07
H -1.05 -1.44 -0.35 -0.49 1.11 -0.36
H 0.99 -0.49 -1.44 -0.16 -0.14 -0.02
H 0.04 0.96 -1.98 0.13 0.08 0.02

**C=C[C@@H](O)/C=C\C(=O)C(F)(F)F**

Energy above the relaxed shape: 3.34 eV

19
positions, forces
C -2.01 2.00 -1.42 -0.77 -0.42 2.83
C -0.96 1.41 -0.80 0.25 2.22 -2.02
C -0.94 0.76 0.51 -1.68 8.08 4.55
O -2.24 0.99 1.20 1.31 -6.10 -1.69
C -0.89 -0.53 0.31 2.48 -14.81 -2.18
C 0.27 -1.42 0.11 -1.55 2.38 0.39
C 1.68 -0.73 0.18 -1.76 2.31 0.69
O 1.92 0.54 0.36 -0.90 -5.61 -1.02
C 2.78 -1.84 0.28 -1.14 3.35 -3.14
F 2.77 -2.61 -0.83 0.53 0.49 -0.02
F 2.48 -2.58 1.24 -0.81 -2.99 3.76
F 3.91 -1.26 0.49 2.06 0.06 -0.26
H -3.04 2.07 -0.88 1.90 -0.28 -1.23
H -1.85 2.59 -2.29 -0.06 -0.02 -0.67
H 0.03 1.46 -1.28 -0.33 -0.13 0.03
H -0.13 1.03 1.28 -0.89 0.30 -1.77
H -2.30 1.84 1.39 -0.28 5.98 1.30
H -1.85 -1.16 0.27 1.28 1.49 0.13
H 0.16 -2.64 -0.03 0.35 3.71 0.33

**C=C[C@@H](N/C=C\[S@@](C)=O)P(C)C**

Energy above the relaxed shape: 0.63 eV

28
positions, forces
C -3.27 -0.35 -1.62 0.00 0.03 0.01
C -1.97 -0.49 -1.38 0.34 -0.20 0.37
C -1.10 0.56 -0.76 1.36 0.29 0.60
N -0.25 0.08 0.39 -10.02 -4.71 -2.34
C -1.01 -0.48 1.44 2.00 0.83 -0.29
C -0.47 -0.71 2.66 -0.31 -0.13 -0.05
S 1.18 -0.26 3.06 0.14 0.15 -0.03
C 2.00 -1.74 2.44 -0.05 -0.05 -0.04
O 1.61 0.83 2.12 0.07 -0.05 0.24
P 0.01 1.30 -2.07 -0.04 0.08 -0.17
C 1.19 -0.08 -2.33 0.01 0.02 0.00
C 1.04 2.41 -1.04 0.01 -0.02 0.03
H -3.84 -1.13 -2.09 0.03 0.03 -0.02
H -3.79 0.56 -1.35 -0.01 0.01 0.02
H -1.46 -1.42 -1.64 -0.03 0.00 -0.02
H -1.74 1.40 -0.45 0.06 -0.08 0.09
H 0.51 0.49 0.61 6.28 3.70 1.89
H -2.06 -0.72 1.28 0.17 0.14 -0.34
H -1.07 -1.09 3.47 0.01 -0.05 0.05
H 1.75 -1.87 1.39 0.00 0.01 0.03
H 3.07 -1.59 2.56 0.00 0.02 0.01
H 1.67 -2.60 3.03 0.00 -0.01 0.01
H 0.71 -0.89 -2.87 0.01 -0.01 0.00
H 2.01 0.30 -2.94 -0.02 0.00 -0.01
H 1.60 -0.46 -1.39 -0.01 0.00 0.00
H 1.77 2.90 -1.69 0.00 0.01 -0.01
H 0.41 3.20 -0.61 0.00 0.01 0.00
H 1.58 1.92 -0.23 -0.01 0.01 -0.02

**c1ccc([C@@H]2OCOO2)cc1**

Energy above the relaxed shape: 1.44 eV

19
positions, forces
C -1.18 -1.46 -2.26 0.21 0.59 -0.36
C -1.63 -1.95 -1.07 1.10 0.18 4.87
C -1.13 -1.36 0.19 1.34 2.05 -6.27
C -0.25 -0.21 0.04 -1.70 -1.56 2.36
C 0.20 0.39 1.34 1.92 2.11 -3.83
O 0.43 1.85 1.21 1.30 -1.84 0.30
C 1.79 1.94 1.78 -2.49 3.96 0.09
O 1.92 0.87 2.57 0.78 -1.43 1.25
O 1.42 -0.18 1.69 1.03 -0.03 -0.30
C 0.14 0.33 -1.15 -2.46 -3.58 -3.18
C -0.34 -0.35 -2.37 -0.05 -0.06 3.80
H -1.59 -1.98 -3.09 0.14 -0.02 -1.08
H -2.20 -2.87 -0.96 -0.12 0.43 -0.46
H -1.43 -1.64 1.13 -0.79 -1.02 2.36
H -0.39 0.29 2.13 -3.21 -0.58 3.13
H 2.49 2.06 0.95 0.20 -0.25 0.26
H 1.69 2.88 2.48 0.83 -1.70 -1.31
H 0.66 1.20 -1.28 1.42 1.92 0.17
H -0.03 -0.04 -3.30 0.55 0.82 -1.78

**CN(/C=C/c1cccs1)CS**

Energy above the relaxed shape: 3.90 eV

22
positions, forces
C -0.18 -2.59 -0.94 3.43 -1.16 7.27
N -0.50 -2.01 0.58 -2.81 4.47 -10.41
C -0.46 -0.61 0.60 1.43 -0.37 -4.91
C -0.12 0.20 -0.60 -1.03 -0.13 5.49
C 0.02 1.67 -0.46 -0.70 -1.24 -0.18
C 0.42 2.55 -1.46 -0.67 -1.66 -0.08
C 0.21 3.86 -1.11 1.51 4.01 1.98
C -0.20 3.97 0.31 1.61 6.35 -5.24
S -0.55 2.55 0.89 -0.67 -3.57 2.11
C -0.27 -2.79 1.57 1.29 3.49 7.01
S 1.47 -2.84 1.91 2.63 -0.97 0.81
H 0.94 -2.37 -0.92 -1.50 -0.46 -1.15
H -0.81 -2.35 -1.67 -2.27 2.28 -2.79
H -0.41 -3.64 -0.77 0.63 -0.46 -0.06
H -0.73 -0.23 1.53 -0.06 1.05 1.21
H 0.06 -0.16 -1.56 0.26 -0.83 -0.81
H 0.70 2.13 -2.40 0.31 0.24 -0.42
H 0.68 4.82 -1.70 -1.54 -2.55 1.48
H -0.24 5.07 0.68 -0.29 -2.58 0.10
H -0.64 -3.71 1.54 -1.44 -3.86 -0.16
H -0.71 -2.18 2.49 0.41 -1.69 -1.17
H 1.74 -1.52 2.04 -0.51 -0.37 -0.10

**C=C/C=C(/C(=O)S)c1ccc([N+](=O)[O-])cc1**

Energy above the relaxed shape: 0.63 eV

25
positions, forces
C -3.03 1.05 2.49 -0.16 -0.89 -1.06
C -2.01 0.70 1.69 0.49 1.63 1.72
C -0.70 1.25 1.95 0.59 -0.95 -1.23
C 0.39 0.98 1.19 1.39 1.04 1.16
C 1.75 1.59 1.57 -1.31 2.22 2.94
O 1.87 2.37 2.57 -0.12 -2.60 -3.22
S 3.07 1.17 0.47 0.75 0.76 1.00
C 0.39 0.13 0.03 -0.18 -2.60 -3.10
C 0.12 0.63 -1.28 -0.14 0.38 1.29
C 0.05 -0.18 -2.40 0.79 -1.13 1.54
C 0.31 -1.55 -2.21 -0.56 1.07 -1.53
N 0.26 -2.42 -3.40 -0.17 -0.96 -0.51
O 0.45 -3.63 -3.22 -0.11 1.13 -0.17
O 0.00 -1.92 -4.50 0.30 -0.24 1.16
C 0.58 -2.10 -0.98 0.15 -1.01 -0.94
C 0.64 -1.29 0.10 -0.09 2.20 3.01
H -4.00 0.64 2.26 -0.23 0.14 0.29
H -2.90 1.71 3.31 -0.02 0.39 0.52
H -2.11 0.07 0.88 -0.43 -1.16 -1.37
H -0.54 1.86 2.77 0.05 0.91 1.16
H 3.95 1.92 1.24 -0.64 -0.63 -0.74
H -0.06 1.70 -1.39 0.04 -0.27 -0.03
H -0.14 0.19 -3.36 -0.25 0.35 -0.96
H 0.74 -3.16 -0.92 0.08 -0.21 0.12
H 0.86 -1.73 1.11 -0.22 0.43 -1.07